Bond dissociation enthalpies, computed (gas phase, 298.15 K, ±0.5 kcal/mol):

Cc1ncccc1Br:

bond	radicals formed	bond dissociation enthalpy (kcal/mol)
C-Br	Cc1[c]cccn1 + [Br] (bromine atom)	81.9
C-H	[CH2]c1ncccc1Br + [H] (hydrogen atom)	91.4
C-C	[CH3] (methyl radical) + Brc1[c]nccc1	101.6
C-H	Cc1n[c]ccc1Br + [H] (hydrogen atom)	107.7
C-H	Cc1ncc[c]c1Br + [H] (hydrogen atom)	113.2
C-H	Cc1nc[c]cc1Br + [H] (hydrogen atom)	113.4

Cc1ncccc1CO:

bond	radicals formed	bond dissociation enthalpy (kcal/mol)
C-O	[CH2]c1cccnc1C + [OH] (hydroxyl radical)	81.0
C-H	Cc1ncccc1[CH]O + [H] (hydrogen atom)	82.6
C-H	[CH2]c1ncccc1CO + [H] (hydrogen atom)	91.1
C-C	Cc1[c]cccn1 + [CH2]O	98.8
C-C	[CH3] (methyl radical) + OCc1[c]nccc1	99.2
O-H	Cc1ncccc1C[O] + [H] (hydrogen atom)	104.8
C-H	Cc1n[c]ccc1CO + [H] (hydrogen atom)	107.3
C-H	Cc1ncc[c]c1CO + [H] (hydrogen atom)	111.8
C-H	Cc1nc[c]cc1CO + [H] (hydrogen atom)	113.4

Cc1ncccc1F:

bond	radicals formed	bond dissociation enthalpy (kcal/mol)
C-H	[CH2]c1ncccc1F + [H] (hydrogen atom)	91.0
C-C	[CH3] (methyl radical) + Fc1[c]nccc1	101.3
C-H	Cc1n[c]ccc1F + [H] (hydrogen atom)	108.3
C-H	Cc1nc[c]cc1F + [H] (hydrogen atom)	113.4
C-H	Cc1ncc[c]c1F + [H] (hydrogen atom)	114.6
C-F	Cc1[c]cccn1 + [F] (fluorine atom)	125.6

Cc1ncccc1S:

bond	radicals formed	bond dissociation enthalpy (kcal/mol)
S-H	Cc1ncccc1[S] + [H] (hydrogen atom)	80.5
C-S	Cc1[c]cccn1 + [SH] (sulfanyl radical)	87.5
C-H	[CH2]c1ncccc1S + [H] (hydrogen atom)	90.6
C-C	[CH3] (methyl radical) + Sc1[c]nccc1	99.7
C-H	Cc1n[c]ccc1S + [H] (hydrogen atom)	107.6
C-H	Cc1ncc[c]c1S + [H] (hydrogen atom)	112.6
C-H	Cc1nc[c]cc1S + [H] (hydrogen atom)	113.4

ClCc1ccccn1 (2-chloromethylpyridine):

bond	radicals formed	bond dissociation enthalpy (kcal/mol)
C-Cl	[Cl] (chlorine atom) + [CH2]c1ccccn1	72.2
C-H	Cl[CH]c1ccccn1 + [H] (hydrogen atom)	86.7
C-C	[CH2]Cl + [c]1ccccn1	96.5
C-H	ClCc1ccc[c]n1 + [H] (hydrogen atom)	107.8
C-H	ClCc1c[c]ccn1 + [H] (hydrogen atom)	112.3
C-H	ClCc1[c]cccn1 + [H] (hydrogen atom)	113.4
C-H	ClCc1cc[c]cn1 + [H] (hydrogen atom)	113.6

Clc1cccnc1 (3-chloropyridine):

bond	radicals formed	bond dissociation enthalpy (kcal/mol)
C-Cl	[Cl] (chlorine atom) + [c]1cccnc1	96.4
C-H	Clc1cc[c]nc1 + [H] (hydrogen atom)	108.2
C-H	Clc1[c]nccc1 + [H] (hydrogen atom)	108.5
C-H	Clc1c[c]cnc1 + [H] (hydrogen atom)	113.2
C-H	Clc1[c]ccnc1 + [H] (hydrogen atom)	113.9

FCc1ccccn1 (2-fluoromethylpyridine):

bond	radicals formed	bond dissociation enthalpy (kcal/mol)
C-H	F[CH]c1ccccn1 + [H] (hydrogen atom)	88.8
C-C	[CH2]F + [c]1ccccn1	100.5
C-F	[F] (fluorine atom) + [CH2]c1ccccn1	101.0
C-H	FCc1ccc[c]n1 + [H] (hydrogen atom)	107.6
C-H	FCc1c[c]ccn1 + [H] (hydrogen atom)	112.1
C-H	FCc1cc[c]cn1 + [H] (hydrogen atom)	113.7
C-H	FCc1[c]cccn1 + [H] (hydrogen atom)	114.4

N#CCc1cccnc1 (3-cyanomethylpyridine):

bond	radicals formed	bond dissociation enthalpy (kcal/mol)
C-H	N#C[CH]c1cccnc1 + [H] (hydrogen atom)	82.7
C-C	[CH2]C#N + [c]1cccnc1	95.2
C-H	N#CCc1[c]nccc1 + [H] (hydrogen atom)	106.6
C-C	[C]#N + [CH2]c1cccnc1	107.2
C-H	N#CCc1cc[c]nc1 + [H] (hydrogen atom)	108.1
C-H	N#CCc1[c]ccnc1 + [H] (hydrogen atom)	113.2
C-H	N#CCc1c[c]cnc1 + [H] (hydrogen atom)	113.5